Effects of one substituent, computed (gas phase, 298.15 K, ±0.5 kcal/mol):

**Bond dissociation enthalpy**

substituent: molecule | product | bond dissociation enthalpy (kcal/mol)
acetyl: COC(N)C(=O)NCC(C)=O | COC([NH])C(=O)NCC(C)=O + [H] | 99.1
aminomethyl: COC(N)C(=O)NCCN | COC([NH])C(=O)NCCN + [H] | 100.0
dimethylamino: COC(N)C(=O)NCN(C)C | COC([NH])C(=O)NCN(C)C + [H] | 100.0
methyl: CCNC(=O)C(N)OC | CCNC(=O)C([NH])OC + [H] | 100.0
cyclopropyl: COC(N)C(=O)NCC1CC1 | COC([NH])C(=O)NCC1CC1 + [H] | 100.1
ethyl: CCCNC(=O)C(N)OC | CCCNC(=O)C([NH])OC + [H] | 100.1
tert-butyl: COC(N)C(=O)NCC(C)(C)C | COC([NH])C(=O)NCC(C)(C)C + [H] | 100.1
H: CNC(=O)C(N)OC | CNC(=O)C([NH])OC + [H] | 100.1
amino: COC(N)C(=O)NCN | COC([NH])C(=O)NCN + [H] | 100.2
benzyl: COC(N)C(=O)NCCc1ccccc1 | COC([NH])C(=O)NCCc1ccccc1 + [H] | 100.2
phenyl: COC(N)C(=O)NCc1ccccc1 | COC([NH])C(=O)NCc1ccccc1 + [H] | 100.3
vinyl: C=CCNC(=O)C(N)OC | C=CCNC(=O)C([NH])OC + [H] | 100.3
methylthio: COC(N)C(=O)NCSC | COC([NH])C(=O)NCSC + [H] | 100.3
methoxycarbonyl: COC(=O)CNC(=O)C(N)OC | COC(=O)CNC(=O)C([NH])OC + [H] | 100.4
methoxy: COCNC(=O)C(N)OC | COCNC(=O)C([NH])OC + [H] | 100.4
formyl: COC(N)C(=O)NCC=O | COC([NH])C(=O)NCC=O + [H] | 100.4
ethynyl: C#CCNC(=O)C(N)OC | C#CCNC(=O)C([NH])OC + [H] | 100.5
mercapto: COC(N)C(=O)NCS | COC([NH])C(=O)NCS + [H] | 100.5
trifluoromethyl: COC(N)C(=O)NCC(F)(F)F | COC([NH])C(=O)NCC(F)(F)F + [H] | 100.6
fluoro: COC(N)C(=O)NCF | COC([NH])C(=O)NCF + [H] | 100.7
hydroxy: COC(N)C(=O)NCO | COC([NH])C(=O)NCO + [H] | 100.7
4-pyridyl: COC(N)C(=O)NCc1ccncc1 | COC([NH])C(=O)NCc1ccncc1 + [H] | 100.7
methylsulfonyl: COC(N)C(=O)NCS(C)(=O)=O | COC([NH])C(=O)NCS(C)(=O)=O + [H] | 100.8
bromo: COC(N)C(=O)NCBr | COC([NH])C(=O)NCBr + [H] | 100.9
acetamido: COC(N)C(=O)NCNC(C)=O | COC([NH])C(=O)NCNC(C)=O + [H] | 100.9
chloro: COC(N)C(=O)NCCl | COC([NH])C(=O)NCCl + [H] | 101.0
carboxy: COC(N)C(=O)NCC(=O)O | COC([NH])C(=O)NCC(=O)O + [H] | 101.2
hydroxymethyl: COC(N)C(=O)NCCO | COC([NH])C(=O)NCCO + [H] | 101.4
carbamoyl: COC(N)C(=O)NCC(N)=O | COC([NH])C(=O)NCC(N)=O + [H] | 101.6
nitro: COC(N)C(=O)NC[N+](=O)[O-] | COC([NH])C(=O)NC[N+](=O)[O-] + [H] | 101.8
acetoxy: COC(N)C(=O)NCOC(C)=O | COC([NH])C(=O)NCOC(C)=O + [H] | 101.8
cyanomethyl: COC(N)C(=O)NCCC#N | COC([NH])C(=O)NCCC#N + [H] | 101.9
isopropyl: COC(N)C(=O)NCC(C)C | COC([NH])C(=O)NCC(C)C + [H] | 103.2
cyano: COC(N)C(=O)NCC#N | COC([NH])C(=O)NCC#N + [H] | 103.6

**Deprotonation enthalpy**

substituent: molecule | product | deprotonation enthalpy (kcal/mol)
phenoxy: O=CC(Cl)COc1ccccc1 | O=C[C-](Cl)COc1ccccc1 | 340.2
4-cyanophenyl: N#Cc1ccc(CC(Cl)C=O)cc1 | N#Cc1ccc(C[C-](Cl)C=O)cc1 | 341.1
2-hydroxyethyl: O=CC(Cl)CCCO | O=C[C-](Cl)CCCO | 343.0
4-chlorophenyl: O=CC(Cl)Cc1ccc(Cl)cc1 | O=C[C-](Cl)Cc1ccc(Cl)cc1 | 345.6
4-methoxyphenyl: COc1ccc(CC(Cl)C=O)cc1 | COc1ccc(C[C-](Cl)C=O)cc1 | 350.0
methoxycarbonyl: COC(=O)CC(Cl)C=O | COC(=O)C[C-](Cl)C=O | 350.1
propynyl: CC#CCC(Cl)C=O | CC#CC[C-](Cl)C=O | 352.4
H: CC(Cl)C=O | C[C-](Cl)C=O | 355.3

nitro: O=[N+]([O-])CNS(=O)(=O)CF | O=[N+]([O-])C[N-]S(=O)(=O)CF | 324.1
methylsulfonyl: CS(=O)(=O)CNS(=O)(=O)CF | CS(=O)(=O)C[N-]S(=O)(=O)CF | 324.5
carboxy: O=C(O)CNS(=O)(=O)CF | O=C(O)C[N-]S(=O)(=O)CF | 325.5
cyano: N#CCNS(=O)(=O)CF | N#CC[N-]S(=O)(=O)CF | 327.5
trifluoromethyl: O=S(=O)(CF)NCC(F)(F)F | O=S(=O)(CF)[N-]CC(F)(F)F | 329.8
chloro: O=S(=O)(CF)NCCl | O=S(=O)(CF)[N-]CCl | 330.5
carbamoyl: NC(=O)CNS(=O)(=O)CF | NC(=O)C[N-]S(=O)(=O)CF | 330.9
fluoro: O=S(=O)(CF)NCF | O=S(=O)(CF)[N-]CF | 332.5
acetoxy: CC(=O)OCNS(=O)(=O)CF | CC(=O)OC[N-]S(=O)(=O)CF | 333.3
formyl: O=CCNS(=O)(=O)CF | O=CC[N-]S(=O)(=O)CF | 333.4
acetamido: CC(=O)NCNS(=O)(=O)CF | CC(=O)NC[N-]S(=O)(=O)CF | 334.2
mercapto: O=S(=O)(CF)NCS | O=S(=O)(CF)[N-]CS | 334.2
acetyl: CC(=O)CNS(=O)(=O)CF | CC(=O)C[N-]S(=O)(=O)CF | 334.5
hydroxymethyl: O=S(=O)(CF)NCCO | O=S(=O)(CF)[N-]CCO | 334.6
methylthio: CSCNS(=O)(=O)CF | CSC[N-]S(=O)(=O)CF | 334.8
hydroxy: O=S(=O)(CF)NCO | O=S(=O)(CF)[N-]CO | 336.4
methoxy: COCNS(=O)(=O)CF | COC[N-]S(=O)(=O)CF | 337.4
phenyl: O=S(=O)(CF)NCc1ccccc1 | O=S(=O)(CF)[N-]Cc1ccccc1 | 337.7
ethynyl: C#CCNS(=O)(=O)CF | C#CC[N-]S(=O)(=O)CF | 337.9
amino: NCNS(=O)(=O)CF | NC[N-]S(=O)(=O)CF | 338.4
aminomethyl: NCCNS(=O)(=O)CF | NCC[N-]S(=O)(=O)CF | 338.7
dimethylamino: CN(C)CNS(=O)(=O)CF | CN(C)C[N-]S(=O)(=O)CF | 339.1
tert-butyl: CC(C)(C)CNS(=O)(=O)CF | CC(C)(C)C[N-]S(=O)(=O)CF | 339.4
methoxycarbonyl: COC(=O)CNS(=O)(=O)CF | COC(=O)C[N-]S(=O)(=O)CF | 339.4
vinyl: C=CCNS(=O)(=O)CF | C=CC[N-]S(=O)(=O)CF | 339.8
benzyl: O=S(=O)(CF)NCCc1ccccc1 | O=S(=O)(CF)[N-]CCc1ccccc1 | 339.9
isopropyl: CC(C)CNS(=O)(=O)CF | CC(C)C[N-]S(=O)(=O)CF | 340.3
cyclopropyl: O=S(=O)(CF)NCC1CC1 | O=S(=O)(CF)[N-]CC1CC1 | 341.0
ethyl: CCCNS(=O)(=O)CF | CCC[N-]S(=O)(=O)CF | 341.3
methyl: CCNS(=O)(=O)CF | CC[N-]S(=O)(=O)CF | 341.9
H: CNS(=O)(=O)CF | C[N-]S(=O)(=O)CF | 342.7